Bonds broken and formed (computed, gas phase, 298.15 K, bond dissociation enthalpies in kJ/mol, ±1.9 kJ/mol)

C#CCN=C=O + ammonia, N -> NCN=C=O + acetylene, C#C; broken C-C in C#CCN=C=O 478.1, N-H in ammonia, N 448.6; formed C-N in NCN=C=O 345.6, C-H in acetylene, C#C 557.2; ΔH 926.7 - 902.8 = 23.9 kJ/mol

CC(=O)CCN=C=O + hydrogen fluoride, F -> O=C=NCCF + acetaldehyde, CC=O; broken C-C in CC(=O)CCN=C=O 356.3, F-H in hydrogen fluoride, F 570.3; formed C-F in O=C=NCCF 474.2, C-H in acetaldehyde, CC=O 372.9; ΔH 926.6 - 847.1 = 79.5 kJ/mol

CC(=O)CN=C=O + hydrogen chloride, Cl -> chloromethane, CCl + O=C=NCC=O; broken C-C in CC(=O)CN=C=O 361.7, Cl-H in hydrogen chloride, Cl 431.1; formed C-Cl in chloromethane, CCl 349.7, C-H in O=C=NCC=O 378.9; ΔH 792.8 - 728.6 = 64.2 kJ/mol